Calculated positions (Å) and forces (eV/Å, ±0.009), distorted molecules. Atoms in the order of the SMILES, hydrogens last

C=C[C@H]1C=C1N(C)C

Energy above the relaxed shape: 0.32 eV

atom x y z Fx Fy Fz
C1 -0.28 2.40 2.22 -1.98 -0.52 0.00
C2 -0.46 1.17 1.73 -1.43 0.24 -0.17
C3 0.63 0.26 1.32 -0.80 -0.32 -0.30
C4 0.40 -1.24 1.34 0.11 -2.23 2.12
C5 0.41 -0.70 0.18 -0.28 0.77 -2.47
N6 0.34 -0.74 -1.20 0.79 -0.93 1.87
C7 -0.04 0.46 -1.87 -2.53 -0.41 -0.84
C8 -0.10 -2.01 -1.78 1.68 0.70 -0.40
H9 0.69 2.75 2.39 1.39 0.65 0.22
H10 -1.13 3.05 2.51 0.71 -0.58 -0.30
H11 -1.53 0.80 1.57 1.54 0.37 0.21
H12 1.63 0.62 1.47 0.56 0.37 0.18
H13 0.38 -2.14 1.99 -0.02 1.18 -0.79
H14 0.25 1.34 -1.37 0.71 0.63 0.60
H15 0.32 0.45 -2.89 0.25 0.11 -0.27
H16 -1.17 0.51 -1.92 0.86 0.06 -0.14
H17 0.26 -2.03 -2.83 -0.43 -0.05 0.49
H18 0.41 -2.82 -1.26 -0.30 0.16 -0.01
H19 -1.16 -2.12 -1.74 -0.83 -0.19 0.00

CC(=O)OC=C=CCC(F)(F)F

Energy above the relaxed shape: 4.66 eV

atom x y z Fx Fy Fz
C1 2.51 -2.05 -2.49 1.57 -8.71 10.25
C2 2.58 -1.35 -1.08 -3.02 0.34 -2.58
O3 3.44 -1.40 -0.28 0.79 0.04 0.98
O4 1.35 -0.56 -0.92 3.07 -0.55 1.84
C5 1.39 0.17 0.40 -2.80 -1.22 -4.99
C6 0.31 0.88 0.51 -2.85 1.88 2.50
C7 -0.78 1.60 0.93 5.77 -5.05 -2.62
C8 -1.82 1.10 1.67 -3.04 -4.32 5.73
C9 -3.13 0.91 1.07 -4.65 5.75 -4.64
F10 -4.36 0.68 1.55 2.44 -0.21 1.35
F11 -3.44 2.51 0.46 0.81 -2.60 1.55
F12 -3.14 0.35 -0.09 0.98 -1.22 -0.09
H13 1.59 -2.63 -2.48 -0.02 -0.08 -0.10
H14 2.45 -1.40 -3.09 -0.39 8.47 -8.39
H15 3.40 -2.76 -2.56 -1.17 1.20 -0.19
H16 2.17 -0.08 0.98 2.30 -0.35 1.92
H17 -0.71 2.53 0.72 -0.15 5.99 -1.33
H18 -1.67 -0.01 1.91 0.63 0.99 0.12
H19 -1.90 1.58 2.70 -0.26 -0.35 -1.31

CCc1ncccc1[SiH3]

Energy above the relaxed shape: 4.51 eV

atom x y z Fx Fy Fz
C1 0.36 1.82 1.64 -4.08 5.22 -2.76
C2 1.12 0.79 0.97 0.97 -4.96 6.18
C3 0.56 0.17 -0.22 -1.47 0.17 2.63
N4 1.07 0.79 -1.24 4.31 2.88 3.40
C5 0.76 0.46 -2.34 -4.33 -0.49 -9.32
C6 -0.40 -0.43 -2.62 4.74 4.43 -12.14
C7 -0.85 -1.11 -1.73 -4.33 -3.48 11.47
C8 -0.50 -0.66 -0.32 0.64 -2.16 -1.27
Si9 -1.02 -1.64 1.15 -1.10 -0.69 1.57
H10 0.73 2.29 2.52 0.63 -0.44 1.16
H11 0.41 2.78 0.92 -0.48 -1.71 1.22
H12 -0.82 1.64 1.76 2.83 -0.02 -0.22
H13 2.21 0.94 0.95 -0.50 0.28 -0.48
H14 1.03 -0.03 2.01 0.58 1.13 -2.95
H15 1.07 1.11 -3.18 0.23 -0.84 0.26
H16 -0.76 -0.66 -3.83 1.30 0.94 3.56
H17 -1.69 -1.74 -1.67 -0.63 -0.94 -0.88
H18 0.01 -2.45 1.89 0.11 0.22 -0.59
H19 -2.11 -2.63 0.82 0.41 0.40 -0.21
H20 -1.59 -0.86 2.31 0.17 0.05 -0.64

O=C(O)/N=C/C=C\F

Energy above the relaxed shape: 0.22 eV

atom x y z Fx Fy Fz
O1 2.44 -0.70 -0.15 -0.39 0.60 -0.94
C2 1.85 -0.08 -1.02 0.15 -1.22 2.43
O3 2.40 0.29 -2.15 -2.73 1.37 -1.00
N4 0.50 0.34 -0.95 -1.15 0.25 0.54
C5 -0.13 0.00 0.15 0.47 0.33 -1.99
C6 -1.52 0.31 0.34 0.43 1.00 -1.56
C7 -2.20 -0.03 1.42 -0.84 -0.11 0.96
F8 -1.68 -0.70 2.45 0.07 0.14 -0.44
H9 3.27 0.02 -2.14 2.96 -0.99 0.08
H10 0.36 -0.58 0.87 0.70 -0.66 1.10
H11 -2.01 0.90 -0.47 0.23 -0.63 0.86
H12 -3.24 0.21 1.59 0.10 -0.07 -0.04

Nc1ccc(OO)cc1

Energy above the relaxed shape: 1.11 eV

atom x y z Fx Fy Fz
N1 0.27 1.02 -2.71 -0.75 -0.43 2.37
C2 0.26 0.52 -1.37 -2.90 -2.03 -1.14
C3 -0.71 -0.47 -0.91 0.17 2.40 -6.16
C4 -0.80 -0.93 0.30 -1.47 -2.53 4.00
C5 0.02 -0.38 1.27 2.72 0.29 3.20
O6 0.16 -0.87 2.66 -0.06 0.90 -3.33
O7 -1.09 -1.46 2.91 -2.38 1.79 2.91
C8 0.96 0.59 0.98 -0.50 -0.79 -1.63
C9 1.05 0.95 -0.42 2.52 2.27 3.64
H10 1.16 1.44 -2.86 0.38 -0.03 -0.87
H11 -0.07 0.32 -3.34 0.41 -0.03 -0.64
H12 -1.45 -0.77 -1.67 0.34 -0.24 0.35
H13 -1.52 -1.73 0.58 0.67 0.90 -0.28
H14 -1.52 -0.69 3.47 0.96 -2.50 -1.64
H15 1.65 0.93 1.75 -0.31 0.09 -0.46
H16 1.76 1.76 -0.60 0.21 -0.05 -0.33

O=C(/C=C/CF)C[SiH3]

Energy above the relaxed shape: 10.12 eV

atom x y z Fx Fy Fz
O1 -2.34 -1.17 -0.09 -12.63 -4.14 2.05
C2 -1.30 -0.88 -0.22 14.68 5.49 -2.34
C3 -0.07 -1.11 0.73 -3.24 1.06 -1.54
C4 1.04 -0.41 0.44 -5.99 -14.12 17.95
C5 2.15 -1.03 1.80 9.65 15.18 -16.68
F6 1.72 -1.62 2.65 -6.70 -9.44 12.14
C7 -0.86 0.07 -1.50 -9.83 2.32 7.81
Si8 -1.14 1.90 -1.13 -8.90 -3.33 -6.09
H9 -0.47 -1.66 1.65 1.68 0.59 -1.02
H10 1.39 0.02 -0.19 7.00 9.29 -13.44
H11 3.28 -1.33 1.23 -3.33 0.01 1.71
H12 2.39 0.19 2.00 -0.05 -2.85 0.70
H13 -0.05 -0.06 -1.82 11.77 -2.14 -4.33
H14 -1.55 -0.28 -2.12 -3.04 -1.17 -3.34
H15 -0.99 2.72 -2.28 0.20 0.59 -0.89
H16 -2.67 2.03 -0.70 1.64 0.02 -0.17
H17 -0.32 2.13 -0.32 7.09 2.64 7.48

NC/C=N/C(=O)Cc1ccccc1

Energy above the relaxed shape: 10.87 eV

atom x y z Fx Fy Fz
N1 1.26 0.85 -3.26 -9.27 -2.06 -17.35
C2 1.95 0.80 -2.33 8.49 1.13 20.55
C3 1.59 -0.28 -1.06 -7.06 -0.16 -13.30
N4 0.68 -1.14 -1.51 1.78 1.63 3.20
C5 0.33 -2.02 -0.45 -1.30 -3.44 0.06
O6 0.87 -3.08 -0.16 0.35 2.00 -0.65
C7 -1.11 -1.80 0.14 7.13 -3.89 8.17
C8 -1.04 -0.69 1.02 -8.34 5.21 -10.66
C9 -1.73 0.66 0.63 1.10 -5.55 -5.47
C10 -1.47 1.80 1.28 -8.62 2.70 -14.32
C11 -0.96 1.67 2.36 5.03 8.73 11.95
C12 -0.38 0.68 2.89 2.92 -9.14 3.83
C13 -0.51 -0.64 2.08 8.73 1.00 15.81
H14 1.36 0.08 -4.02 0.12 1.79 1.76
H15 0.29 0.85 -3.13 -1.50 0.42 0.48
H16 1.84 1.75 -1.54 0.48 -1.25 -2.05
H17 2.97 0.64 -2.32 2.09 0.01 -1.13
H18 2.11 -0.39 -0.32 5.39 -1.01 8.66
H19 -1.20 -2.72 0.93 -0.39 1.62 -2.80
H20 -1.62 -1.74 -0.63 -5.99 0.38 -6.95
H21 -2.04 0.50 -0.50 -0.02 1.22 2.46
H22 -1.96 2.76 0.74 1.56 -2.00 1.88
H23 -0.80 2.72 2.81 -0.13 -1.59 0.46
H24 0.09 0.55 4.02 -1.24 0.79 -3.36
H25 0.08 -1.52 2.60 -1.31 1.46 -1.23

CC[C@H]1CC[C@H]1CF

Energy above the relaxed shape: 8.94 eV

atom x y z Fx Fy Fz
C1 -0.47 2.46 -0.34 14.29 1.06 -4.82
C2 0.73 1.38 -0.24 -2.22 4.01 6.38
C3 0.36 0.09 -0.70 -4.80 -0.33 -4.56
C4 1.10 -1.04 -0.43 12.75 -0.58 -5.98
C5 0.28 -2.12 -0.50 -4.74 0.84 3.96
C6 -0.71 -0.91 0.03 3.91 1.81 -0.78
C7 -0.66 -0.60 1.41 -7.14 -3.58 4.52
F8 -1.61 0.43 1.87 2.62 -0.56 -1.18
H9 -0.06 3.37 0.04 0.36 0.88 -0.04
H10 -0.54 2.49 -1.35 -0.98 0.85 -3.37
H11 -1.21 2.32 0.07 -12.22 -3.32 6.88
H12 0.86 1.45 1.05 0.12 -0.90 -3.29
H13 1.64 1.84 -0.56 0.49 -0.19 -0.70
H14 0.01 0.17 -1.97 0.99 -0.29 3.54
H15 2.01 -1.24 -1.45 -1.45 0.74 2.23
H16 1.92 -0.99 0.27 -0.33 -0.01 1.08
H17 -0.18 -2.49 -1.31 -0.83 -0.80 -3.26
H18 0.19 -2.79 0.26 0.75 -2.45 2.11
H19 -1.60 -1.13 -0.25 -5.99 -0.20 -2.24
H20 -1.53 -1.63 2.07 2.72 1.98 -1.75
H21 0.21 -0.78 1.94 1.70 1.05 1.26